Relaxed molecules: calculated positions (Å); atoms in the order of the SMILES, hydrogens last

OC/C=C/C=C/c1ccc(C(F)(F)F)cc1

Bonds of each atom but hydrogen, with their lengths:
O1: C2 1.423, H17 0.960
C2: O1 1.423, C3 1.493, H18 1.093, H19 1.089
C3: C2 1.493, C4 1.342, H20 1.085
C4: C3 1.342, C5 1.448, H21 1.086
C5: C4 1.448, C6 1.344, H22 1.084
C6: C5 1.344, C7 1.463, H23 1.085
C7: C6 1.463, C8 1.399, C16 1.399
C8: C7 1.399, C9 1.387, H24 1.080
C9: C8 1.387, C10 1.392, H25 1.079
C10: C9 1.392, C11 1.499, C15 1.390
C11: C10 1.499, F12 1.337, F13 1.343, F14 1.338
F12: C11 1.337
F13: C11 1.343
F14: C11 1.338
C15: C10 1.390, C16 1.387, H26 1.081
C16: C7 1.399, C15 1.387, H27 1.082

C3=C4 E: C2 and C5 on opposite sides
C5=C6 E: C4 and C7 on opposite sides

Positions:
O1 2.544 5.346 1.719
C2 1.615 5.039 0.686
C3 1.611 3.584 0.353
C4 0.522 2.806 0.446
C5 0.512 1.393 0.131
C6 -0.592 0.631 0.219
C7 -0.689 -0.797 -0.085
C8 0.425 -1.590 -0.381
C9 0.282 -2.937 -0.677
C10 -0.984 -3.515 -0.681
C11 -1.155 -4.976 -0.968
F12 -0.089 -5.498 -1.583
F13 -1.342 -5.683 0.158
F14 -2.219 -5.207 -1.746
C15 -2.103 -2.747 -0.381
C16 -1.951 -1.401 -0.085
H17 2.336 4.788 2.472
H18 0.606 5.363 0.955
H19 1.939 5.628 -0.171
H20 2.557 3.154 0.041
H21 -0.417 3.246 0.769
H22 1.452 0.962 -0.195
H23 -1.517 1.105 0.532
H24 1.415 -1.159 -0.377
H25 1.149 -3.537 -0.908
H26 -3.085 -3.198 -0.386
H27 -2.823 -0.803 0.145

O=C(CF)OCC(F)F

Bonds of each atom but hydrogen, with their lengths:
O1: C2 1.197
C2: O1 1.197, C3 1.509, O5 1.348
C3: C2 1.509, F4 1.364, H10 1.089, H11 1.090
F4: C3 1.364
O5: C2 1.348, C6 1.427
C6: O5 1.427, C7 1.510, H12 1.086, H13 1.087
C7: C6 1.510, F8 1.355, F9 1.357, H14 1.088
F8: C7 1.355
F9: C7 1.357

Positions:
O1 1.623 -0.134 0.482
C2 0.526 -0.071 0.957
C3 0.132 -0.500 2.349
F4 1.202 -1.048 2.994
O5 -0.562 0.408 0.322
C6 -0.327 0.907 -0.994
C7 -0.233 -0.220 -1.994
F8 -1.401 -0.907 -2.026
F9 -0.046 0.333 -3.219
H10 -0.220 0.369 2.903
H11 -0.674 -1.231 2.287
H12 -1.186 1.525 -1.240
H13 0.590 1.489 -1.025
H14 0.576 -0.920 -1.796

COc1ccc(/C=N/OC(=O)CS(C)(=O)=O)cc1

Bonds of each atom but hydrogen, with their lengths:
C1: O2 1.417, H19 1.091, H20 1.085, H21 1.090
O2: C1 1.417, C3 1.353
C3: O2 1.353, C4 1.402, C18 1.391
C4: C3 1.402, C5 1.377, H22 1.081
C5: C4 1.377, C6 1.404, H23 1.081
C6: C5 1.404, C7 1.457, C17 1.389
C7: C6 1.457, N8 1.279, H24 1.088
N8: C7 1.279, O9 1.424
O9: N8 1.424, C10 1.350
C10: O9 1.350, O11 1.197, C12 1.508
O11: C10 1.197
C12: C10 1.508, S13 1.791, H25 1.087, H26 1.087
S13: C12 1.791, C14 1.762, O15 1.431, O16 1.430
C14: S13 1.762, H27 1.086, H28 1.086, H29 1.086
O15: S13 1.431
O16: S13 1.430
C17: C6 1.389, C18 1.393, H30 1.083
C18: C3 1.391, C17 1.393, H31 1.079

C7=N8 E: C6 and O9 on opposite sides

Positions:
C1 4.451 -3.284 -3.449
O2 4.186 -1.930 -3.127
C3 3.035 -1.668 -2.465
C4 2.806 -0.318 -2.166
C5 1.665 0.061 -1.495
C6 0.721 -0.902 -1.103
C7 -0.497 -0.544 -0.389
N8 -0.743 0.676 -0.094
O9 -2.000 0.721 0.573
C10 -2.242 1.929 1.125
O11 -1.517 2.881 1.104
C12 -3.586 1.901 1.809
S13 -3.410 1.841 3.590
C14 -2.693 3.397 4.003
O15 -2.466 0.809 3.893
O16 -4.736 1.793 4.124
C17 0.959 -2.237 -1.404
C18 2.109 -2.633 -2.084
H19 4.524 -3.895 -2.548
H20 5.405 -3.285 -3.966
H21 3.680 -3.691 -4.103
H22 3.543 0.410 -2.475
H23 1.486 1.101 -1.261
H24 -1.191 -1.333 -0.108
H25 -4.151 2.796 1.560
H26 -4.158 1.009 1.567
H27 -1.748 3.506 3.480
H28 -3.388 4.187 3.735
H29 -2.546 3.367 5.079
H30 0.238 -2.988 -1.105
H31 2.264 -3.678 -2.302

N#C[C@@H]1CC[C@H](C(F)(F)F)C1=O

Bonds of each atom but hydrogen, with their lengths:
N1: C2 1.157
C2: N1 1.157, C3 1.462
C3: C2 1.462, C4 1.534, C11 1.547, H13 1.088
C4: C3 1.534, C5 1.532, H14 1.086, H15 1.091
C5: C4 1.532, C6 1.528, H16 1.085, H17 1.091
C6: C5 1.528, C7 1.508, C11 1.536, H18 1.092
C7: C6 1.508, F8 1.340, F9 1.329, F10 1.336
F8: C7 1.340
F9: C7 1.329
F10: C7 1.336
C11: C3 1.547, C6 1.536, O12 1.196
O12: C11 1.196

C6 [C@H]: H18, C7, C11 anticlockwise seen from C5

Positions:
N1 1.304 0.097 3.038
C2 1.380 0.332 1.908
C3 1.422 0.645 0.481
C4 0.329 1.651 0.099
C5 -0.921 0.783 -0.077
C6 -0.401 -0.445 -0.822
C7 -1.237 -1.687 -0.638
F8 -2.510 -1.446 -0.980
F9 -0.806 -2.696 -1.388
F10 -1.237 -2.090 0.636
C11 1.040 -0.621 -0.321
O12 1.766 -1.547 -0.536
H13 2.432 0.950 0.216
H14 0.201 2.433 0.841
H15 0.600 2.118 -0.849
H16 -1.716 1.291 -0.613
H17 -1.303 0.485 0.900
H18 -0.345 -0.254 -1.896

CC(=O)[C@@H](O)C(=O)CCCO

Bonds of each atom but hydrogen, with their lengths:
C1: C2 1.494, H12 1.085, H13 1.088, H14 1.092
C2: C1 1.494, O3 1.212, C4 1.536
O3: C2 1.212
C4: C2 1.536, O5 1.393, C6 1.527, H15 1.094
O5: C4 1.393, H16 0.969
C6: C4 1.527, O7 1.212, C8 1.508
O7: C6 1.212
C8: C6 1.508, C9 1.521, H17 1.092, H18 1.093
C9: C8 1.521, C10 1.519, H19 1.090, H20 1.092
C10: C9 1.519, O11 1.422, H21 1.090, H22 1.093
O11: C10 1.422, H23 0.962

C4 [C@@H]: H15, O5, C6 clockwise seen from C2

Positions:
C1 2.234 0.534 1.238
C2 1.746 -0.862 1.026
O3 1.614 -1.670 1.919
C4 1.368 -1.309 -0.394
O5 0.898 -2.620 -0.368
C6 0.329 -0.342 -0.958
O7 0.691 0.642 -1.565
C8 -1.115 -0.690 -0.696
C9 -2.077 0.458 -0.959
C10 -2.098 1.477 0.167
O11 -0.804 1.965 0.496
H12 2.809 0.581 2.157
H13 2.819 0.884 0.390
H14 1.360 1.183 1.326
H15 2.261 -1.211 -1.018
H16 0.982 -2.904 0.555
H17 -1.336 -1.553 -1.327
H18 -1.197 -1.058 0.330
H19 -3.087 0.067 -1.082
H20 -1.806 0.948 -1.896
H21 -2.477 1.019 1.081
H22 -2.764 2.304 -0.094
H23 -0.351 2.156 -0.331

O=C1N[C@@H](S)[C@@H]1C(F)(F)F

Bonds of each atom but hydrogen, with their lengths:
O1: C2 1.197
C2: O1 1.197, N3 1.368, C6 1.548
N3: C2 1.368, C4 1.455, H11 1.007
C4: N3 1.455, S5 1.800, C6 1.551, H12 1.089
S5: C4 1.800, H13 1.340
C6: C2 1.548, C4 1.551, C7 1.502, H14 1.086
C7: C6 1.502, F8 1.330, F9 1.338, F10 1.338
F8: C7 1.330
F9: C7 1.338
F10: C7 1.338

C4 [C@@H]: H12, S5, C6 clockwise seen from N3

Positions:
O1 -1.994 -0.385 -1.531
C2 -0.910 -0.277 -1.036
N3 0.336 -0.726 -1.378
C4 1.033 -0.153 -0.237
S5 2.365 1.005 -0.590
C6 -0.336 0.408 0.228
C7 -0.845 -0.126 1.536
F8 -2.095 0.264 1.767
F9 -0.089 0.299 2.555
F10 -0.822 -1.464 1.560
H11 0.669 -1.257 -2.166
H12 1.459 -0.894 0.438
H13 1.635 1.812 -1.372
H14 -0.407 1.492 0.227